# Calculated conformers of NNc1cncc2c1C[C@H]1CCS[C@@H]1C2 (gas phase, atoms numbered as in the SMILES, hydrogens last, ±0.4 kJ/mol)

conformer: shape | energy above the lowest (kJ/mol)
1: H16-N1-N2-C3 -82°; N1-N2-C3-C4 19° | 0.0
2: H16-N1-N2-C3 -151°; N1-N2-C3-C4 13° | 5.8
3: H16-N1-N2-C3 -26°; N1-N2-C3-C4 114° | 6.7
4: H16-N1-N2-C3 82°; N1-N2-C3-C4 -115° | 10.1
5: H16-N1-N2-C3 22°; N1-N2-C3-C4 -107° | 12.6